Conformers of Nc1ccc(F)c(S[C@]23CCCN[C@H]2C[C@@H]2CCNCC[C@H]23)c1 (computed, isolated molecules, atoms numbered as in the SMILES, hydrogens last, ±0.004 eV)

| conformer | shape | energy above the lowest (eV) |
| --- | --- | --- |
| 1 | H24-N1-C2-C3 -29°; C5-C7-S8-C9 -90°; C7-S8-C9-C10 178°; S8 on C9 axial; C22 on C9 equatorial; C15 on C14 axial | 0.000 |
| 2 | H24-N1-C2-C3 151°; C5-C7-S8-C9 -96°; C7-S8-C9-C10 180°; S8 on C9 axial; C22 on C9 equatorial; C15 on C14 axial | 0.110 |
| 3 | H24-N1-C2-C3 28°; C5-C7-S8-C9 -101°; C7-S8-C9-C10 -55°; S8 on C9 axial; C22 on C9 equatorial; C15 on C14 axial | 0.112 |
| 4 | H24-N1-C2-C3 -157°; C5-C7-S8-C9 -95°; C7-S8-C9-C10 -63°; S8 on C9 axial; C22 on C9 equatorial; C15 on C14 axial | 0.136 |
| 5 | H24-N1-C2-C3 -156°; C5-C7-S8-C9 -92°; C7-S8-C9-C10 -67° | 0.145 |